**Geometry and vibrations of CS(=O)(=O)[C@H]1[C@@H](Sc2nnsn2)c2[nH]cnc2CN1C(N)=O, C9H11N7O3S3, calculated (isolated molecules, Å, at the energy minimum)**

Frequencies (harmonic, cm-1): 12, 32, 35, 57, 62, 79, 96, 128, 148, 149, 178, 212, 218, 234, 239, 260, 283, 294, 330, 335, 360, 388, 406, 424, 470, 474, 505, 528, 528, 537, 583, 606, 629, 633, 645, 670, 687, 719, 760, 776, 795, 800, 812, 826, 836, 865, 919, 963, 980, 984, 987, 1042, 1059, 1087, 1117, 1119, 1161, 1168, 1177, 1225, 1247, 1262, 1266, 1275, 1283, 1319, 1331, 1348, 1355, 1359, 1392, 1422, 1431, 1438, 1458, 1470, 1486, 1518, 1538, 1637, 1660, 1751, 3021, 3052, 3074, 3077, 3120, 3165, 3168, 3268, 3605, 3658, 3724
Zero-point energy: 609.0 kJ/mol
Entropy at 298.15 K (vibrations below 60 cm^-1 counted as 60): 617.5 J/(mol K)
Rotational constants (GHz): 0.340, 0.164, 0.151

33
CS(=O)(=O)[C@H]1[C@@H](Sc2nnsn2)c2[nH]cnc2CN1C(N)=O
C 0.6546 2.3594 -2.2431
S -0.4155 1.8080 -0.9544
O -1.7584 1.7972 -1.4602
O -0.1075 2.5410 0.2453
C 0.0931 0.0440 -0.7238
C 0.6875 -0.2094 0.6632
S 2.0429 0.9403 1.0753
C 3.3316 -0.2182 1.3263
N 4.5458 0.3125 1.7036
N 5.4288 -0.6155 1.8619
S 4.7426 -2.0869 1.5449
N 3.2617 -1.5255 1.1916
C -0.4416 -0.1849 1.6213
N -0.4570 0.1044 2.9590
C -1.7497 -0.0308 3.3693
N -2.5452 -0.4022 2.3934
C -1.7246 -0.4950 1.2958
C -2.1691 -0.8733 -0.0705
N -1.0243 -0.8219 -0.9926
C -1.2087 -1.1018 -2.3397
N -2.3798 -1.7334 -2.6579
O -0.3528 -0.8588 -3.1748
H 1.6801 2.3233 -1.8840
H 0.3597 3.3834 -2.4606
H 0.5028 1.7133 -3.1048
H 0.8341 -0.1432 -1.4974
H 1.1556 -1.1933 0.6327
H 0.3134 0.4680 3.4915
H -2.0507 0.1552 4.3852
H -2.9611 -0.1938 -0.3982
H -2.5521 -1.8948 -0.0633
H -2.5438 -1.7754 -3.6478
H -3.1922 -1.5918 -2.0871